**Computed conformers (gas phase, atoms numbered as in the SMILES, hydrogens last, ±0.1 kcal/mol)**

COc1ccc(CC(=O)[C@@H](O)C(N)=O)cc1

conformer: shape | relative energy (kcal/mol)
- 1: C1-O2-C3-C4 180°; C5-C6-C7-C8 100°; C6-C7-C8-O9 111°; C7-C8-C10-O11 174°; C8-C10-O11-H25 2°; hydrogen bond O11-H···O9 1.92 Å | 0.00
- 2: C1-O2-C3-C4 -1°; C5-C6-C7-C8 110°; C6-C7-C8-O9 103°; C7-C8-C10-O11 -18°; C8-C10-O11-H25 125°; hydrogen bond O11-H···O14 1.93 Å; hydrogen bond N13-H···O9 2.19 Å | 0.75
- 3: C1-O2-C3-C4 -179°; C5-C6-C7-C8 115°; C6-C7-C8-O9 104°; C7-C8-C10-O11 -16°; C8-C10-O11-H25 124°; hydrogen bond O11-H···O14 1.94 Å; hydrogen bond N13-H···O9 2.17 Å | 1.04
- 4: C1-O2-C3-C4 0°; C5-C6-C7-C8 70°; C6-C7-C8-O9 -74°; C7-C8-C10-O11 -175°; C8-C10-O11-H25 -7°; hydrogen bond O11-H···O9 1.93 Å | 1.18

COc1ccc(CC(=O)[C@@H](O)C2CC2)cc1

- 1: C1-O2-C3-C4 -180°; C5-C6-C7-C8 54°; C6-C7-C8-O9 -85°; C7-C8-C10-O11 -179°; C8-C10-O11-H25 -1°; hydrogen bond O11-H···O9 1.97 Å | 0.00
- 2: C1-O2-C3-C4 1°; C5-C6-C7-C8 123°; C6-C7-C8-O9 106°; C7-C8-C10-O11 174°; C8-C10-O11-H25 3°; hydrogen bond O11-H···O9 1.98 Å | 0.26
- 3: C1-O2-C3-C4 -179°; C5-C6-C7-C8 -52°; C6-C7-C8-O9 112°; C7-C8-C10-O11 176°; C8-C10-O11-H25 2°; hydrogen bond O11-H···O9 1.98 Å | 0.27
- 4: C1-O2-C3-C4 1°; C5-C6-C7-C8 -105°; C6-C7-C8-O9 1°; C7-C8-C10-O11 178°; C8-C10-O11-H25 0°; hydrogen bond O11-H···O9 1.95 Å | 1.39
- 5: C1-O2-C3-C4 -180°; C5-C6-C7-C8 102°; C6-C7-C8-O9 23°; C7-C8-C10-O11 -180°; C8-C10-O11-H25 -1°; hydrogen bond O11-H···O9 1.98 Å | 1.67

COc1ccc(CC(=O)[C@@H](O)CCl)cc1

- 1: C1-O2-C3-C4 1°; C5-C6-C7-C8 120°; C6-C7-C8-O9 127°; C7-C8-C10-O11 -178°; C8-C10-O11-H24 2°; hydrogen bond O11-H···O9 1.99 Å | 0.00
- 2: C1-O2-C3-C4 0°; C5-C6-C7-C8 -59°; C6-C7-C8-O9 127°; C7-C8-C10-O11 -177°; C8-C10-O11-H24 1°; hydrogen bond O11-H···O9 1.98 Å | 0.03
- 3: C1-O2-C3-C4 -179°; C5-C6-C7-C8 116°; C6-C7-C8-O9 102°; C7-C8-C10-O11 8°; C8-C10-O11-H24 74° | 0.72
- 4: C1-O2-C3-C4 -178°; C5-C6-C7-C8 116°; C6-C7-C8-O9 109°; C7-C8-C10-O11 165°; C8-C10-O11-H24 10°; hydrogen bond O11-H···O9 1.95 Å | 0.80
- 5: C1-O2-C3-C4 -179°; C5-C6-C7-C8 82°; C6-C7-C8-O9 -15°; C7-C8-C10-O11 179°; C8-C10-O11-H24 2°; hydrogen bond O11-H···O9 1.97 Å | 1.67

COc1ccc(CC(=O)[C@@H](O)CN)cc1

- 1: C1-O2-C3-C4 0°; C5-C6-C7-C8 120°; C6-C7-C8-O9 123°; C7-C8-C10-O11 -174°; C8-C10-O11-H24 -9°; hydrogen bond O11-H···O9 1.97 Å | 0.00
- 2: C1-O2-C3-C4 179°; C5-C6-C7-C8 119°; C6-C7-C8-O9 122°; C7-C8-C10-O11 -174°; C8-C10-O11-H24 -9°; hydrogen bond O11-H···O9 1.97 Å | 0.02
- 3: C1-O2-C3-C4 -180°; C5-C6-C7-C8 -63°; C6-C7-C8-O9 100°; C7-C8-C10-O11 -4°; C8-C10-O11-H24 97°; hydrogen bond O11-H···N13 2.04 Å | 0.15
- 4: C1-O2-C3-C4 -1°; C5-C6-C7-C8 85°; C6-C7-C8-O9 -117°; C7-C8-C10-O11 47°; C8-C10-O11-H24 87°; hydrogen bond O11-H···N13 2.14 Å | 0.79
- 5: C1-O2-C3-C4 -180°; C5-C6-C7-C8 -64°; C6-C7-C8-O9 130°; C7-C8-C10-O11 177°; C8-C10-O11-H24 3°; hydrogen bond O11-H···O9 1.98 Å | 1.53

COc1ccc(CC(=O)C(O)O)cc1

- 1: C1-O2-C3-C4 -179°; C5-C6-C7-C8 -73°; C6-C7-C8-O9 123°; C7-C8-C10-O11 -60°; C8-C10-O11-H23 -170°; hydrogen bond O12-H···O9 2.04 Å | 0.00
- 2: C1-O2-C3-C4 -180°; C5-C6-C7-C8 73°; C6-C7-C8-O9 -114°; C7-C8-C10-O11 61°; C8-C10-O11-H23 86°; hydrogen bond O12-H···O9 1.97 Å | 0.48
- 3: C1-O2-C3-C4 180°; C5-C6-C7-C8 74°; C6-C7-C8-O9 -117°; C7-C8-C10-O11 58°; C8-C10-O11-H23 86°; hydrogen bond O12-H···O9 1.97 Å | 0.49
- 4: C1-O2-C3-C4 -179°; C5-C6-C7-C8 106°; C6-C7-C8-O9 106°; C7-C8-C10-O11 -66°; C8-C10-O11-H23 -80°; hydrogen bond O12-H···O9 1.99 Å | 0.52
- 5: C1-O2-C3-C4 -180°; C5-C6-C7-C8 102°; C6-C7-C8-O9 109°; C7-C8-C10-O11 175°; C8-C10-O11-H23 6°; hydrogen bond O11-H···O9 1.97 Å | 0.52

CP(C)[C@@H](O)C(=O)CC(F)F

- 1: C1-P2-C4-O5 47°; P2-C4-O5-H19 115°; P2-C4-C6-O7 -115°; C4-C6-C8-C9 -144°; C6-C8-C9-F10 68°; hydrogen bond O5-H···O7 2.00 Å | 0.00
- 2: C1-P2-C4-O5 49°; P2-C4-O5-H19 118°; P2-C4-C6-O7 -118°; C4-C6-C8-C9 136°; C6-C8-C9-F10 174°; hydrogen bond O5-H···O7 2.00 Å | 0.10
- 3: C1-P2-C4-O5 -50°; P2-C4-O5-H19 118°; P2-C4-C6-O7 -118°; C4-C6-C8-C9 131°; C6-C8-C9-F10 176°; hydrogen bond O5-H···O7 2.01 Å | 0.12
- 4: C1-P2-C4-O5 -50°; P2-C4-O5-H19 116°; P2-C4-C6-O7 -116°; C4-C6-C8-C9 66°; C6-C8-C9-F10 49°; hydrogen bond O5-H···O7 1.99 Å | 1.72